Computed conformers (gas phase, atoms numbered as in the SMILES, hydrogens last, machine-learned potential, ±0.4 kJ/mol)

CC(=O)NC/C=C/COC(C)=O

conformer	shape	ΔE (kJ/mol)
1	C1-C2-N4-C5 176°; C2-N4-C5-C6 -85°; N4-C5-C6-C7 -120°; C6-C7-C8-O9 115°; C7-C8-O9-C10 79°	0.0
2	C1-C2-N4-C5 175°; C2-N4-C5-C6 -91°; N4-C5-C6-C7 -121°; C6-C7-C8-O9 -123°; C7-C8-O9-C10 -176°	1.3
3	C1-C2-N4-C5 -179°; C2-N4-C5-C6 123°; N4-C5-C6-C7 121°; C6-C7-C8-O9 124°; C7-C8-O9-C10 174°	1.5
4	C1-C2-N4-C5 175°; C2-N4-C5-C6 -86°; N4-C5-C6-C7 -120°; C6-C7-C8-O9 122°; C7-C8-O9-C10 178°	1.9
5	C1-C2-N4-C5 -175°; C2-N4-C5-C6 95°; N4-C5-C6-C7 120°; C6-C7-C8-O9 1°; C7-C8-O9-C10 179°	2.5

CC[C@@H]1CC[C@@H](S)C[C@H]1C1CC1

conformer	shape	ΔE (kJ/mol)
1	C1-C2-C3-C4 -60°; C5-C6-S7-H24 64°; C8-C9-C10-C11 -73°; C2 on C3 equatorial; S7 on C6 equatorial; C10 on C9 equatorial	0.0
2	C1-C2-C3-C4 -60°; C5-C6-S7-H24 179°; C8-C9-C10-C11 -73°; C2 on C3 equatorial; S7 on C6 equatorial; C10 on C9 equatorial	0.7
3	C1-C2-C3-C4 60°; C5-C6-S7-H24 179°; C8-C9-C10-C11 -73°; C2 on C3 equatorial; S7 on C6 equatorial; C10 on C9 equatorial	2.4
4	C1-C2-C3-C4 -144°; C5-C6-S7-H24 64°; C8-C9-C10-C11 -73°; C2 on C3 equatorial; S7 on C6 equatorial; C10 on C9 equatorial	5.6
5	C1-C2-C3-C4 -144°; C5-C6-S7-H24 -56°; C8-C9-C10-C11 -73°; C2 on C3 equatorial; S7 on C6 equatorial; C10 on C9 equatorial	6.3

CC[C@@H]1CC[C@H](S)C[C@@H]1C1CC1

conformer	shape	ΔE (kJ/mol)
1	C1-C2-C3-C4 -56°; C5-C6-S7-H24 -64°; C8-C9-C10-C11 88°; C2 on C3 axial; S7 on C6 equatorial; C10 on C9 equatorial	0.0
2	C1-C2-C3-C4 -57°; C5-C6-S7-H24 59°; C8-C9-C10-C11 158°; C2 on C3 axial; S7 on C6 equatorial; C10 on C9 equatorial	0.7
3	C1-C2-C3-C4 -140°; C5-C6-S7-H24 -63°; C8-C9-C10-C11 155°; C2 on C3 axial; S7 on C6 equatorial; C10 on C9 equatorial	4.4
4	C1-C2-C3-C4 -139°; C5-C6-S7-H24 55°; C8-C9-C10-C11 43°; C2 on C3 axial; S7 on C6 equatorial; C10 on C9 equatorial	12.9
5	C1-C2-C3-C4 -54°; C5-C6-S7-H24 59°; C8-C9-C10-C11 -142°; C2 on C3 axial; S7 on C6 equatorial; C10 on C9 equatorial	18.0

CC[C@@H]1CC[C@H](S)C[C@H]1C1CC1

conformer	shape	ΔE (kJ/mol)
1	C1-C2-C3-C4 -165°; C5-C6-S7-H24 58°; C8-C9-C10-C11 0°; C2 on C3 axial; S7 on C6 equatorial; C10 on C9 axial	0.0
2	C1-C2-C3-C4 -61°; C5-C6-S7-H24 -178°; C8-C9-C10-C11 -162°; C2 on C3 axial; S7 on C6 equatorial; C10 on C9 axial	0.2
3	C1-C2-C3-C4 -58°; C5-C6-S7-H24 66°; C8-C9-C10-C11 -74°	3.6
4	C1-C2-C3-C4 -166°; C5-C6-S7-H24 -63°; C8-C9-C10-C11 52°; C2 on C3 axial; S7 on C6 equatorial; C10 on C9 axial	3.6
5	C1-C2-C3-C4 -59°; C5-C6-S7-H24 -62°; C8-C9-C10-C11 -144°	4.0

C=C[C@@H](O/C=C/B(O)O)[S@](C)=O

conformer	shape	ΔE (kJ/mol)
1	C1-C2-C3-O4 160°; C2-C3-O4-C5 -168°; C3-O4-C5-C6 -176°; C5-C6-B7-O8 -22°; C6-B7-O8-H19 -9°	0.0
2	C1-C2-C3-O4 148°; C2-C3-O4-C5 -134°; C3-O4-C5-C6 -173°; C5-C6-B7-O8 -2°; C6-B7-O8-H19 180°	4.9
3	C1-C2-C3-O4 129°; C2-C3-O4-C5 -162°; C3-O4-C5-C6 -2°; C5-C6-B7-O8 179°; C6-B7-O8-H19 -180°	12.2
4	C1-C2-C3-O4 151°; C2-C3-O4-C5 -128°; C3-O4-C5-C6 -3°; C5-C6-B7-O8 -1°; C6-B7-O8-H19 179°	16.8

C=C[C@@H](O/C=C\B(O)O)[S@@](C)=O

conformer	shape	ΔE (kJ/mol)
1	C1-C2-C3-O4 129°; C2-C3-O4-C5 -158°; C3-O4-C5-C6 176°; C5-C6-B7-O8 -180°; C6-B7-O8-H19 180°	0.0
2	C1-C2-C3-O4 -32°; C2-C3-O4-C5 -161°; C3-O4-C5-C6 165°; C5-C6-B7-O8 -3°; C6-B7-O8-H19 0°	0.5
3	C1-C2-C3-O4 155°; C2-C3-O4-C5 50°; C3-O4-C5-C6 172°; C5-C6-B7-O8 0°; C6-B7-O8-H19 0°	26.4
4	C1-C2-C3-O4 134°; C2-C3-O4-C5 -158°; C3-O4-C5-C6 -179°; C5-C6-B7-O8 1°; C6-B7-O8-H19 180°	28.1